**Conformers of C[C@H]1CCN(C(=O)O)C(=O)C1, calculated (gas phase, atoms numbered as in the SMILES, hydrogens last, machine-learned potential, ±0.1 kcal/mol)**

conformer: shape | relative energy (kcal/mol)
1: C4-N5-C6-O7 1°; N5-C6-O8-H20 2°; hydrogen bond O8-H···O10 1.59 Å | 0.00
2: C4-N5-C6-O7 -1°; N5-C6-O8-H20 -2°; hydrogen bond O8-H···O10 1.58 Å | 0.83
3: C4-N5-C6-O7 -2°; N5-C6-O8-H20 0°; hydrogen bond O8-H···O10 1.62 Å | 1.72
4: C4-N5-C6-O7 -1°; N5-C6-O8-H20 -1°; hydrogen bond O8-H···O10 1.62 Å | 1.72